# Proton affinities of CC(=O)NC1CC(c2ccccc2)CCC1=O, computed (gas phase, 298.15 K, machine-learned potential, ±0.6 kcal/mol)

ion formed: atom; proton affinity (kcal/mol)
CC(=[OH+])NC1CC(c2ccccc2)CCC1=O: O; 217.5